Reaction enthalpies from bond strengths, computed (isolated molecules, 298.15 K, bond dissociation enthalpies in kcal/mol, ±0.5 kcal/mol)

COCC(O)CC(C)=O + S (hydrogen sulfide) → CS (methanethiol) + COCC(O)CC=O; broken C-C in COCC(O)CC(C)=O 85.8, S-H in S (hydrogen sulfide) 90.9; formed C-S in CS (methanethiol) 74.4, C-H in COCC(O)CC=O 90.1; ΔH 176.7 - 164.5 = 12.2 kcal/mol